Enthalpies of homolysis, computed (isolated molecules, 298.15 K, ±0.6 kcal/mol):

**OCc1ccc(-c2ccccc2)cc1F**

bond: radicals formed, enthalpy of homolysis (kcal/mol)
C-O: hydroxyl radical ([OH]) + [CH2]c1ccc(-c2ccccc2)cc1F, 80.6
C-H: O[CH]c1ccc(-c2ccccc2)cc1F + hydrogen atom ([H]), 82.6
C-C: [CH2]O + Fc1[c]ccc(-c2ccccc2)c1, 102.0
O-H: [O]Cc1ccc(-c2ccccc2)cc1F + hydrogen atom ([H]), 104.9
C-H: OCc1ccc(-c2[c]cccc2)cc1F + hydrogen atom ([H]), 112.6
C-H: OCc1ccc(-c2c[c]ccc2)cc1F + hydrogen atom ([H]), 112.7
C-H: OCc1ccc(-c2cc[c]cc2)cc1F + hydrogen atom ([H]), 113.1
C-H: OCc1[c]cc(-c2ccccc2)cc1F + hydrogen atom ([H]), 113.1
C-H: OCc1c[c]c(-c2ccccc2)cc1F + hydrogen atom ([H]), 113.4
C-H: OCc1ccc(-c2ccccc2)[c]c1F + hydrogen atom ([H]), 115.1
C-C: OCc1cc[c]cc1F + phenyl radical ([c]1ccccc1), 118.5
C-F: OCc1[c]cc(-c2ccccc2)cc1 + fluorine atom ([F]), 126.5

**Sc1ccc(C2CC2)c(-c2ccccc2)c1**

S-H: [S]c1ccc(C2CC2)c(-c2ccccc2)c1 + hydrogen atom ([H]), 79.9
C-S: sulfanyl radical ([SH]) + [c]1ccc(C2CC2)c(-c2ccccc2)c1, 87.9
C-H: Sc1ccc([C]2CC2)c(-c2ccccc2)c1 + hydrogen atom ([H]), 95.8
C-H: Sc1ccc(C2[CH]C2)c(-c2ccccc2)c1 + hydrogen atom ([H]), 107.9
C-C: Sc1cc[c]c(-c2ccccc2)c1 + [CH]1CC1, 111.4
C-H: Sc1ccc(C2CC2)c(-c2c[c]ccc2)c1 + hydrogen atom ([H]), 112.6
C-H: Sc1c[c]c(C2CC2)c(-c2ccccc2)c1 + hydrogen atom ([H]), 112.7
C-H: Sc1[c]c(-c2ccccc2)c(C2CC2)cc1 + hydrogen atom ([H]), 112.7
C-H: Sc1ccc(C2CC2)c(-c2[c]cccc2)c1 + hydrogen atom ([H]), 112.8
C-H: Sc1[c]cc(C2CC2)c(-c2ccccc2)c1 + hydrogen atom ([H]), 112.9
C-H: Sc1ccc(C2CC2)c(-c2cc[c]cc2)c1 + hydrogen atom ([H]), 112.9
C-C: Sc1c[c]c(C2CC2)cc1 + phenyl radical ([c]1ccccc1), 115.7

**Brc1cocc1Cc1ccccc1**

C-H: Brc1cocc1[CH]c1ccccc1 + hydrogen atom ([H]), 82.8
C-Br: bromine atom ([Br]) + [c]1cocc1Cc1ccccc1, 87.5
C-C: [CH2]c1cocc1Br + phenyl radical ([c]1ccccc1), 92.2
C-C: Brc1[c]coc1 + benzyl radical ([CH2]c1ccccc1), 100.5
C-H: Brc1cocc1Cc1c[c]ccc1 + hydrogen atom ([H]), 112.7
C-H: Brc1cocc1Cc1[c]cccc1 + hydrogen atom ([H]), 112.9
C-H: Brc1cocc1Cc1cc[c]cc1 + hydrogen atom ([H]), 113.0
C-H: Brc1co[c]c1Cc1ccccc1 + hydrogen atom ([H]), 120.3
C-H: Brc1[c]occ1Cc1ccccc1 + hydrogen atom ([H]), 121.1